Computed conformers of C(=N/[C@@H]1CCc2nc[nH]c2C1)/[C@H]1C[C@@H]2CCO[C@H]2CN1 (isolated molecules, atoms numbered as in the SMILES, hydrogens last, from a machine-learned potential, ±0.4 kJ/mol)

conformer	shape	energy above the lowest (kJ/mol)
1	C1-N2-C3-C4 -133°; N2-C1-C12-C13 174°; C1 on C12 axial; C15 on C14 equatorial; O17 on C18 equatorial	0.00
2	C1-N2-C3-C4 -128°; N2-C1-C12-C13 168°; C1 on C12 axial; C15 on C14 equatorial; O17 on C18 equatorial	9.27
3	C1-N2-C3-C4 -110°; N2-C1-C12-C13 74°	16.10
4	C1-N2-C3-C4 -92°; N2-C1-C12-C13 142°	19.50
5	C1-N2-C3-C4 -154°; N2-C1-C12-C13 120°	20.70